Effects of one substituent (calculated, gas phase, 298.15 K, ±0.03 eV)

Bond dissociation enthalpy:

substituent: molecule; product; bond dissociation enthalpy (eV)
- 4-fluorophenyl: O=P(O)(O)OCC(O)c1ccc(F)cc1; [O]P(=O)(O)OCC(O)c1ccc(F)cc1 + [H]; 5.050
- methoxymethyl: COCC(O)COP(=O)(O)O; COCC(O)COP([O])(=O)O + [H]; 5.115
- phenyl: O=P(O)(O)OCC(O)c1ccccc1; [O]P(=O)(O)OCC(O)c1ccccc1 + [H]; 5.030
- isopropyl: CC(C)C(O)COP(=O)(O)O; CC(C)C(O)COP([O])(=O)O + [H]; 5.146
- cyclobutyl: O=P(O)(O)OCC(O)C1CCC1; [O]P(=O)(O)OCC(O)C1CCC1 + [H]; 5.136
- 4-chlorophenyl: O=P(O)(O)OCC(O)c1ccc(Cl)cc1; [O]P(=O)(O)OCC(O)c1ccc(Cl)cc1 + [H]; 5.038
- ethynyl: C#CC(O)COP(=O)(O)O; C#CC(O)COP([O])(=O)O + [H]; 5.136
- methylthio: CSC(O)COP(=O)(O)O; CSC(O)COP([O])(=O)O + [H]; 4.568

- methylthio: C#CCNC(=O)c1cccc(SC)c1; C#C[CH]NC(=O)c1cccc(SC)c1 + [H]; 3.552
- methoxycarbonyl: C#CCNC(=O)c1cccc(C(=O)OC)c1; C#C[CH]NC(=O)c1cccc(C(=O)OC)c1 + [H]; 3.556
- fluoro: C#CCNC(=O)c1cccc(F)c1; C#C[CH]NC(=O)c1cccc(F)c1 + [H]; 3.561
- trifluoromethyl: C#CCNC(=O)c1cccc(C(F)(F)F)c1; C#C[CH]NC(=O)c1cccc(C(F)(F)F)c1 + [H]; 3.566
- H: C#CCNC(=O)c1ccccc1; C#C[CH]NC(=O)c1ccccc1 + [H]; 3.555
- cyclopropyl: C#CCNC(=O)c1cccc(C2CC2)c1; C#C[CH]NC(=O)c1cccc(C2CC2)c1 + [H]; 3.560
- phenyl: C#CCNC(=O)c1cccc(-c2ccccc2)c1; C#C[CH]NC(=O)c1cccc(-c2ccccc2)c1 + [H]; 3.553
- acetoxy: C#CCNC(=O)c1cccc(OC(C)=O)c1; C#C[CH]NC(=O)c1cccc(OC(C)=O)c1 + [H]; 3.557

Deprotonation enthalpy:

substituent: molecule; product; deprotonation enthalpy (eV)
- H: CC(C)(C)c1cc[nH]n1; CC(C)(C)c1cc[n-]n1; 15.307
- amino: CC(C)(C)c1cc(N)[nH]n1; CC(C)(C)c1cc(N)[n-]n1; 15.255
- dimethylamino: CN(C)c1cc(C(C)(C)C)n[nH]1; CN(C)c1cc(C(C)(C)C)n[n-]1; 15.234
- mercapto: CC(C)(C)c1cc(S)[nH]n1; CC(C)(C)c1cc(S)[n-]n1; 15.026
- 2-oxopropyl: CC(=O)Cc1cc(C(C)(C)C)n[nH]1; CC(=O)Cc1cc(C(C)(C)C)n[n-]1; 14.971
- vinyl: C=Cc1cc(C(C)(C)C)n[nH]1; C=Cc1cc(C(C)(C)C)n[n-]1; 15.075
- cyclopropyl: CC(C)(C)c1cc(C2CC2)[nH]n1; CC(C)(C)c1cc(C2CC2)[n-]n1; 15.236
- cyclobutyl: CC(C)(C)c1cc(C2CCC2)[nH]n1; CC(C)(C)c1cc(C2CCC2)[n-]n1; 15.232